Effects of one substituent (computed, isolated molecules, 298.15 K, ±0.5 kcal/mol):

Deprotonation enthalpy:

substituent,molecule,product,deprotonation enthalpy (kcal/mol)
carboxy,NC(=O)C1CCN(C(=O)O)C(=O)C1,NC(=O)C1[CH-]C(=O)N(C(=O)O)CC1,336.4
nitro,NC(=O)C1CCN([N+](=O)[O-])C(=O)C1,NC(=O)C1[CH-]C(=O)N([N+](=O)[O-])CC1,344.1
carbamoyl,NC(=O)C1CCN(C(N)=O)C(=O)C1,NC(=O)C1[CH-]C(=O)N(C(N)=O)CC1,346.8
acetoxy,CC(=O)ON1CCC(C(N)=O)CC1=O,CC(=O)ON1CCC(C(N)=O)[CH-]C1=O,351.1
methoxycarbonyl,COC(=O)N1CCC(C(N)=O)CC1=O,COC(=O)N1CCC(C(N)=O)[CH-]C1=O,351.1
hydroxymethyl,NC(=O)C1CCN(CO)C(=O)C1,NC(=O)C1[CH-]C(=O)N(CO)CC1,355.7
methylthio,CSN1CCC(C(N)=O)CC1=O,CSN1CCC(C(N)=O)[CH-]C1=O,357.3
acetamido,CC(=O)NN1CCC(C(N)=O)CC1=O,CC(=O)NN1CCC(C(N)=O)[CH-]C1=O,358.0
benzyl,NC(=O)C1CCN(Cc2ccccc2)C(=O)C1,NC(=O)C1[CH-]C(=O)N(Cc2ccccc2)CC1,359.7
cyclopropyl,NC(=O)C1CCN(C2CC2)C(=O)C1,NC(=O)C1[CH-]C(=O)N(C2CC2)CC1,362.2
H,NC(=O)C1CCNC(=O)C1,NC(=O)C1[CH-]C(=O)NCC1,363.1
methyl,CN1CCC(C(N)=O)CC1=O,CN1CCC(C(N)=O)[CH-]C1=O,363.3

Proton affinity:

substituent,molecule,product,proton affinity (kcal/mol)
cyano,N#CC(N)C(=O)OCC=O,N#CC([NH3+])C(=O)OCC=O,204.7
fluoro,NC(F)C(=O)OCC=O,[NH3+]C(F)C(=O)OCC=O,206.5
methylthio,CSC(N)C(=O)OCC=O,CSC([NH3+])C(=O)OCC=O,216.7
ethynyl,C#CC(N)C(=O)OCC=O,C#CC([NH3+])C(=O)OCC=O,217.1
carboxy,NC(C(=O)O)C(=O)OCC=O,[NH3+]C(C(=O)O)C(=O)OCC=O,217.3
hydroxy,NC(O)C(=O)OCC=O,[NH3+]C(O)C(=O)OCC=O,217.9
methyl,CC(N)C(=O)OCC=O,CC([NH3+])C(=O)OCC=O,220.5
ethyl,CCC(N)C(=O)OCC=O,CCC([NH3+])C(=O)OCC=O,221.7
acetyl,CC(=O)C(N)C(=O)OCC=O,CC(=O)C([NH3+])C(=O)OCC=O,222.1
phenyl,NC(C(=O)OCC=O)c1ccccc1,[NH3+]C(C(=O)OCC=O)c1ccccc1,223.6
cyclopropyl,NC(C(=O)OCC=O)C1CC1,[NH3+]C(C(=O)OCC=O)C1CC1,223.6
tert-butyl,CC(C)(C)C(N)C(=O)OCC=O,CC(C)(C)C([NH3+])C(=O)OCC=O,224.2

substituent,molecule,product,proton affinity (kcal/mol)
cyano,CC(=O)Nc1nc(C#N)co1,CC(=O)Nc1[nH+]c(C#N)co1,211.2
trifluoromethyl,CC(=O)Nc1nc(C(F)(F)F)co1,CC(=O)Nc1[nH+]c(C(F)(F)F)co1,214.1
bromo,CC(=O)Nc1nc(Br)co1,CC(=O)Nc1[nH+]c(Br)co1,219.4
carbamoyl,CC(=O)Nc1nc(C(N)=O)co1,CC(=O)Nc1[nH+]c(C(N)=O)co1,220.1
carboxy,CC(=O)Nc1nc(C(=O)O)co1,CC(=O)Nc1[nH+]c(C(=O)O)co1,221.3
acetyl,CC(=O)Nc1nc(C(C)=O)co1,CC(=O)Nc1[nH+]c(C(C)=O)co1,222.4
acetoxy,CC(=O)Nc1nc(OC(C)=O)co1,CC(=O)Nc1[nH+]c(OC(C)=O)co1,222.8
methoxycarbonyl,COC(=O)c1coc(NC(C)=O)n1,COC(=O)c1coc(NC(C)=O)[nH+]1,223.9
methoxy,COc1coc(NC(C)=O)n1,COc1coc(NC(C)=O)[nH+]1,225.1
vinyl,C=Cc1coc(NC(C)=O)n1,C=Cc1coc(NC(C)=O)[nH+]1,225.4
dimethylamino,CC(=O)Nc1nc(N(C)C)co1,CC(=O)Nc1[nH+]c(N(C)C)co1,227.8
ethyl,CCc1coc(NC(C)=O)n1,CCc1coc(NC(C)=O)[nH+]1,227.9